**Geometry (computed, gas phase, Å, at the energy minimum)**

C[S@@](=O)COCOC[C@@H]1CO1, C6H12O4S

23
C[S@@](=O)COCOC[C@@H]1CO1
C 2.262 -0.779 0.272
H -1.685 2.062 0.905
C 1.395 -0.728 -0.947
H 0.942 -2.180 1.329
H 0.380 -1.026 -0.686
H -0.267 1.049 1.334
H 2.640 -2.031 2.047
H -3.720 1.012 -0.454
C -1.077 1.198 0.618
S -2.167 -0.241 0.852
O 1.399 0.548 -1.584
H 3.312 -0.543 0.135
H 1.788 -1.418 -1.692
O -1.396 -1.477 0.556
H 1.235 1.689 0.126
O -0.610 1.314 -0.694
H -3.915 -0.754 -0.624
C 1.873 -1.632 1.396
O 1.708 -0.212 1.473
C 0.780 1.555 -0.858
C -3.200 0.063 -0.580
H 0.891 2.453 -1.461
H -2.569 0.078 -1.464

Rotational constants (GHz): 1.395, 0.728, 0.582

CSCOCOCC1CCC1, C8H16O2S

27
CSCOCOCC1CCC1
C -1.626 1.712 -0.353
H 0.001 -1.962 -0.045
H 2.223 -0.248 0.266
H -1.275 0.231 -1.912
O 0.918 -1.109 1.608
C -1.021 2.799 -1.269
H -2.508 2.100 0.161
C 1.360 0.011 0.878
H 3.810 -4.041 1.360
H -3.017 0.444 -1.619
C -1.912 2.263 -2.411
H -1.483 2.216 -3.409
C -0.745 1.031 0.662
H 0.030 2.588 -1.459
C 0.638 -2.232 0.799
H -1.138 3.838 -0.971
H 0.119 -2.938 1.442
H 3.039 -2.738 2.283
C 2.860 -3.583 1.624
H -0.420 1.746 1.428
H 1.619 0.752 1.637
O 0.398 0.504 0.001
H -2.861 2.796 -2.456
H -1.288 0.226 1.165
C -2.049 0.941 -1.624
H 2.234 -4.320 2.123
S 2.093 -3.027 0.091

Rotational constants (GHz): 2.484, 0.357, 0.339

CSCOCOCCC(C)=O, C7H14O3S

25
CSCOCOCCC(C)=O
O -0.556 1.637 0.745
H -2.424 2.678 2.524
C -0.084 0.368 1.119
C 2.021 -0.855 -1.588
C 1.480 -3.336 -1.139
H 2.923 -0.474 -2.066
H 1.255 -1.010 -2.347
H -1.852 2.589 -0.453
C 2.371 -2.156 -0.884
O 3.319 -2.202 -0.132
H -4.177 2.420 2.597
C -3.330 2.575 1.934
C -1.729 1.590 -0.042
C 1.537 0.156 -0.571
H 2.304 0.309 0.195
H -1.630 0.867 -0.853
S -3.216 1.130 0.863
H 1.316 1.114 -1.043
H 0.728 0.561 1.821
H 0.461 -3.068 -0.860
H 1.817 -4.196 -0.569
H 1.474 -3.571 -2.205
O 0.365 -0.382 0.030
H -0.878 -0.217 1.582
H -3.496 3.474 1.344

Rotational constants (GHz): 2.511, 0.332, 0.319

CSCOCOCOC(C)=O, C6H12O4S

23
CSCOCOCOC(C)=O
O -0.717 0.468 0.160
C -0.626 0.228 1.554
H -0.981 -1.792 -2.286
H -0.918 -3.239 -1.212
C 0.095 2.826 1.924
H -1.568 0.503 2.038
H 3.001 -1.470 -0.677
C 2.484 -0.555 -0.956
H -1.818 0.131 -1.466
H -0.056 2.968 0.858
O 0.563 -1.905 -0.936
S 0.722 1.168 2.246
H -0.411 -0.822 1.755
H -0.835 2.994 2.464
C -0.791 -2.165 -1.281
C 1.161 -0.863 -1.577
H 2.294 0.021 -0.049
O 0.666 -0.280 -2.503
H 3.080 0.036 -1.642
H 0.846 3.526 2.281
O -1.672 -1.604 -0.357
C -1.794 -0.205 -0.430
H -2.725 0.029 0.091

Rotational constants (GHz): 1.354, 0.639, 0.522

C[Si](C)(C)COCOCB(O)O, C6H17BO4Si

29
C[Si](C)(C)COCOCB(O)O
H 2.042 2.641 -0.866
C 3.015 -1.240 -1.187
C -2.480 0.129 1.129
C 1.914 0.185 1.302
H 0.217 -0.061 -2.316
C 0.240 -0.022 -1.219
H 2.900 0.341 1.743
H 2.746 1.829 -2.265
H -2.369 1.884 -0.768
O -0.547 1.082 -0.761
H 1.257 0.980 1.657
H -3.003 1.066 1.356
B -3.185 -1.099 1.826
H -3.743 -1.908 3.491
H -2.078 0.670 -2.069
O -3.301 -1.115 3.180
O -2.494 -0.107 -0.282
H 1.528 -0.764 1.676
H 4.036 -1.183 -0.809
H 2.596 -2.194 -0.865
Si 1.995 0.194 -0.562
O -3.667 -2.128 1.082
C 2.682 1.814 -1.176
H 3.683 1.993 -0.780
H 3.066 -1.246 -2.277
H -0.185 -0.964 -0.855
H -1.453 0.250 1.484
C -1.908 0.927 -1.021
H -3.505 -1.953 0.150

Rotational constants (GHz): 1.299, 0.335, 0.311

C[Si](C)(C)COCOCC(N)=O, C7H17NO3Si

29
C[Si](C)(C)COCOCC(N)=O
H -3.732 -2.620 -0.411
H 2.205 -0.030 -0.075
H -0.670 -0.267 1.376
C 0.681 1.777 0.613
H 3.098 2.549 2.013
H -1.843 0.951 0.871
H -1.658 0.414 -2.669
H 4.701 2.821 1.392
H -0.920 -2.993 -1.853
O 1.477 1.067 1.535
C -1.097 0.235 0.502
H 2.736 -0.528 1.531
H -4.043 -1.142 0.496
O 4.723 0.675 0.079
N 3.834 2.316 1.374
Si -1.860 -1.024 -0.679
H -2.924 -2.350 1.131
C 3.804 1.121 0.737
H -3.252 0.593 -1.938
C -2.475 -0.128 -2.193
H -0.185 -2.801 -0.262
H 0.038 2.415 1.223
O -0.069 0.942 -0.206
H 1.306 2.374 -0.055
C 2.513 0.334 0.904
C -0.542 -2.260 -1.139
H -2.890 -0.825 -2.923
H 0.312 -1.757 -1.595
C -3.268 -1.859 0.219

Rotational constants (GHz): 1.694, 0.311, 0.297